Computed electron affinities of radicals (isolated molecules, 298.15 K, ±0.5 kcal/mol):

radical	anion	electron affinity (kcal/mol)
CCNC(=O)[C](N)C(F)(F)F	CCNC(=O)[C-](N)C(F)(F)F	38.0
CCNC(=O)C([NH])C(F)(F)F	CCNC(=O)C([NH-])C(F)(F)F	49.4
O=S(=O)([CH]Cl)NCC(F)(F)F	O=S(=O)([CH-]Cl)NCC(F)(F)F	61.0
CC[N]C(=O)C(N)C(F)(F)F	CC[N-]C(=O)C(N)C(F)(F)F	75.3
[O]C(=O)c1cccc(C=CCC(F)(F)F)c1	O=C([O-])c1cccc(C=CCC(F)(F)F)c1	87.4
O=S(=O)(CCl)[N]CC(F)(F)F	O=S(=O)(CCl)[N-]CC(F)(F)F	88.0
[O]C(=O)c1ccc(-c2ccccc2)s1	O=C([O-])c1ccc(-c2ccccc2)s1	88.5